# Isomers (calculated, isolated molecules, 298.15 K)

## C3H8OSSi (±0.7 kJ/mol)

| isomer | relative enthalpy (kJ/mol) |
| --- | --- |
| O/C(=C\S)C[SiH3] | 0.0 |
| O/C(=C/S)C[SiH3] | 15.4 |

## C10H11BrClN5O2S (±1.3 kJ/mol)

| isomer | relative enthalpy (kJ/mol) |
| --- | --- |
| C=Cc1nnc(NO)c(/C=N/[C@@H]2O[C@@](Br)(CCl)CS2)n1 | 0.0 |
| C=Cc1nnc(NO)c(/C=N/[C@@H]2O[C@](Br)(CCl)CS2)n1 | 3.2 |
| C=Cc1nnc(NO)c(/C=N\[C@@H]2O[C@](Br)(CCl)CS2)n1 | 32.2 |
| C=Cc1nnc(NO)c(/C=N\[C@@H]2O[C@@](Br)(CCl)CS2)n1 | 39.1 |

## C17H24N2O3 (±1.3 kJ/mol)

| isomer | relative enthalpy (kJ/mol) |
| --- | --- |
| O=C(NO)c1ccccc1OCN1CCC[C@@H]2CCCC[C@H]21 | 0.0 |
| O=C(NO)c1ccccc1OCN1CCC[C@@H]2CCCC[C@@H]21 | 13.8 |

## C5H9NO (±0.7 kJ/mol)

| isomer | relative enthalpy (kJ/mol) |
| --- | --- |
| C1N[C@@H]2COC[C@H]12 | 0.0 |
| C1N[C@@H]2COC[C@@H]12 | 120.4 |

## C18H30N2O2 (±1.3 kJ/mol)

| isomer | relative enthalpy (kJ/mol) |
| --- | --- |
| O=C(NC1CCCCC1)N1CO[C@@H]2CCC[C@@H]2[C@@H]2CCC[C@H]21 | 0.0 |
| O=C(NC1CCCCC1)N1CO[C@@H]2CCC[C@@H]2[C@H]2CCC[C@@H]21 | 0.3 |
| O=C(NC1CCCCC1)N1CO[C@@H]2CCC[C@@H]2[C@@H]2CCC[C@@H]21 | 9.3 |
| O=C(NC1CCCCC1)N1CO[C@@H]2CCC[C@@H]2[C@H]2CCC[C@H]21 | 13.2 |

## C14H21N3O (±3 kJ/mol)

| isomer | relative enthalpy (kJ/mol) |
| --- | --- |
| CC[C@@H]1CCc2ccc(NC(C)=O)cc2N[C@H]1N | 0.0 |
| O=C(N[C@@H]1CCCCN1)[C@H]1CCCc2cc[nH]c21 | 2.1 |
| CN(C)[C@H]1CC[C@H](C(=O)Nc2cccnc2)CC1 | 70.3 |
| C(=N\C1CCCC1)/[C@@H]1CCCCCc2nnoc21 | 270.8 |